# Effects of one substituent (computed, isolated molecules, 298.15 K, from a machine-learned potential, ±0.6 kcal/mol)

## Bond dissociation enthalpy

substituent	molecule	product	bond dissociation enthalpy (kcal/mol)
vinyl	C=CCCCCN	C=C[CH]CCCN + [H]	85.1
phenyl	NCCCCc1ccccc1	NCCC[CH]c1ccccc1 + [H]	87.9
formyl	NCCCCC=O	NCCC[CH]C=O + [H]	89.0
ethynyl	C#CCCCCN	C#C[CH]CCCN + [H]	89.3
acetamido	CC(=O)NCCCCN	CC(=O)N[CH]CCCN + [H]	90.6
amino	NCCCCN	N[CH]CCCN + [H]	91.0
acetyl	CC(=O)CCCCN	CC(=O)[CH]CCCN + [H]	91.8
methoxycarbonyl	COC(=O)CCCCN	COC(=O)[CH]CCCN + [H]	92.2
dimethylamino	CN(C)CCCCN	CN(C)[CH]CCCN + [H]	92.2
cyano	N#CCCCCN	N#C[CH]CCCN + [H]	92.8
methylthio	CSCCCCN	CS[CH]CCCN + [H]	92.8
carbamoyl	NCCCCC(N)=O	NCCC[CH]C(N)=O + [H]	92.9
hydroxy	NCCCCO	NCCC[CH]O + [H]	93.1
mercapto	NCCCCS	NCCC[CH]S + [H]	94.0
carboxy	NCCCCC(=O)O	NCCC[CH]C(=O)O + [H]	94.4
methoxy	COCCCCN	CO[CH]CCCN + [H]	94.6
nitro	NCCCC[N+](=O)[O-]	NCCC[CH][N+](=O)[O-] + [H]	96.1
cyclopropyl	NCCCCC1CC1	NCCC[CH]C1CC1 + [H]	96.9
hydroxymethyl	NCCCCCO	NCCC[CH]CO + [H]	97.0
chloro	NCCCCCl	NCCC[CH]Cl + [H]	97.7
acetoxy	CC(=O)OCCCCN	CC(=O)O[CH]CCCN + [H]	98.0
cyclobutyl	NCCCCC1CCC1	NCCC[CH]C1CCC1 + [H]	98.3
methylsulfonyl	CS(=O)(=O)CCCCN	CS(=O)(=O)[CH]CCCN + [H]	98.6
methyl	CCCCCN	C[CH]CCCN + [H]	98.7
bromo	NCCCCBr	NCCC[CH]Br + [H]	98.7
ethyl	CCCCCCN	CC[CH]CCCN + [H]	99.0
isopropyl	CC(C)CCCCN	CC(C)[CH]CCCN + [H]	99.0
fluoro	NCCCCF	NCCC[CH]F + [H]	99.1
aminomethyl	NCCCCCN	NC[CH]CCCN + [H]	99.2
tert-butyl	CC(C)(C)CCCCN	CC(C)(C)[CH]CCCN + [H]	99.2
benzyl	NCCCCCc1ccccc1	NCCC[CH]Cc1ccccc1 + [H]	99.5
fluoromethyl	NCCCCCF	NCCC[CH]CF + [H]	99.6
methoxymethyl	COCCCCCN	COC[CH]CCCN + [H]	99.9
propargyl	C#CCCCCCN	C#CC[CH]CCCN + [H]	99.9
cyanomethyl	N#CCCCCCN	N#CC[CH]CCCN + [H]	100.0
H	CCCCN	[CH2]CCCN + [H]	101.5
trifluoromethyl	NCCCCC(F)(F)F	NCCC[CH]C(F)(F)F + [H]	101.6

## Deprotonation enthalpy

substituent	molecule	product	deprotonation enthalpy (kcal/mol)
carboxy	CC(=O)NCOC(=O)CC(=O)O	CC(=O)NCOC(=O)[CH-]C(=O)O	328.8
nitro	CC(=O)NCOC(=O)C[N+](=O)[O-]	CC(=O)NCOC(=O)[CH-][N+](=O)[O-]	329.6
formyl	CC(=O)NCOC(=O)CC=O	CC(=O)NCOC(=O)[CH-]C=O	330.8
cyano	CC(=O)NCOC(=O)CC#N	CC(=O)NCOC(=O)[CH-]C#N	332.0
acetyl	CC(=O)CC(=O)OCNC(C)=O	CC(=O)[CH-]C(=O)OCNC(C)=O	334.7
carbamoyl	CC(=O)NCOC(=O)CC(N)=O	CC(=O)NCOC(=O)[CH-]C(N)=O	336.4
methylsulfonyl	CC(=O)NCOC(=O)CS(C)(=O)=O	CC(=O)NCOC(=O)[CH-]S(C)(=O)=O	337.0
methoxycarbonyl	COC(=O)CC(=O)OCNC(C)=O	COC(=O)[CH-]C(=O)OCNC(C)=O	341.3
trifluoromethyl	CC(=O)NCOC(=O)CC(F)(F)F	CC(=O)NCOC(=O)[CH-]C(F)(F)F	342.8
dimethylphosphoryl	CC(=O)NCOC(=O)CP(C)(C)=O	CC(=O)NCOC(=O)[CH-]P(C)(C)=O	343.1
ethynyl	C#CCC(=O)OCNC(C)=O	C#C[CH-]C(=O)OCNC(C)=O	343.7
4-fluorophenyl	CC(=O)NCOC(=O)Cc1ccc(F)cc1	CC(=O)NCOC(=O)[CH-]c1ccc(F)cc1	343.8
phenyl	CC(=O)NCOC(=O)Cc1ccccc1	CC(=O)NCOC(=O)[CH-]c1ccccc1	345.6
vinyl	C=CCC(=O)OCNC(C)=O	C=C[CH-]C(=O)OCNC(C)=O	346.6
trifluoromethoxy	CC(=O)NCOC(=O)COC(F)(F)F	CC(=O)NCOC(=O)[CH-]OC(F)(F)F	348.8
mercapto	CC(=O)NCOC(=O)CS	CC(=O)NCOC(=O)[CH-]S	350.2
methylthio	CSCC(=O)OCNC(C)=O	CS[CH-]C(=O)OCNC(C)=O	350.2
bromo	CC(=O)NCOC(=O)CBr	CC(=O)NCOC(=O)[CH-]Br	350.7
oxiranyl	CC(=O)NCOC(=O)CC1CO1	CC(=O)NCOC(=O)[CH-]C1CO1	350.8
chloro	CC(=O)NCOC(=O)CCl	CC(=O)NCOC(=O)[CH-]Cl	351.3
acetamido	CC(=O)NCOC(=O)CNC(C)=O	CC(=O)N[CH-]C(=O)OCNC(C)=O	352.1
hydroxymethyl	CC(=O)NCOC(=O)CCO	CC(=O)NCOC(=O)[CH-]CO	354.5
acetoxy	CC(=O)NCOC(=O)COC(C)=O	CC(=O)NCOC(=O)[CH-]OC(C)=O	358.2
benzyl	CC(=O)NCOC(=O)CCc1ccccc1	CC(=O)NCOC(=O)[CH-]Cc1ccccc1	358.6
fluoro	CC(=O)NCOC(=O)CF	CC(=O)NCOC(=O)[CH-]F	358.7
hydroxy	CC(=O)NCOC(=O)CO	CC(=O)NCOC(=O)[CH-]O	359.2
cyclopropyl	CC(=O)NCOC(=O)CC1CC1	CC(=O)NCOC(=O)[CH-]C1CC1	359.3
tert-butyl	CC(=O)NCOC(=O)CC(C)(C)C	CC(=O)NCOC(=O)[CH-]C(C)(C)C	359.4
aminomethyl	CC(=O)NCOC(=O)CCN	CC(=O)NCOC(=O)[CH-]CN	359.4
amino	CC(=O)NCOC(=O)CN	CC(=O)NCOC(=O)[CH-]N	359.8
methoxy	COCC(=O)OCNC(C)=O	CO[CH-]C(=O)OCNC(C)=O	359.9
dimethylamino	CC(=O)NCOC(=O)CN(C)C	CC(=O)NCOC(=O)[CH-]N(C)C	360.0
isopropyl	CC(=O)NCOC(=O)CC(C)C	CC(=O)NCOC(=O)[CH-]C(C)C	360.4
ethyl	CCCC(=O)OCNC(C)=O	CC[CH-]C(=O)OCNC(C)=O	361.0
H	CC(=O)NCOC(C)=O	[CH2-]C(=O)OCNC(C)=O	361.9
methyl	CCC(=O)OCNC(C)=O	C[CH-]C(=O)OCNC(C)=O	362.2

## Oxidation of the sulfur atom with hydrogen peroxide with OO

substituent	molecule	product	reaction enthalpy (kcal/mol)
4-methylphenyl	Cc1ccc(CSCC(=O)O)cc1	Cc1ccc(CS(=O)CC(=O)O)cc1 + O	-54.1
methyl	CCSCC(=O)O	CCS(=O)CC(=O)O + O	-53.9
phenyl	O=C(O)CSCc1ccccc1	O=C(O)CS(=O)Cc1ccccc1 + O	-53.8
isopropyl	CC(C)CSCC(=O)O	CC(C)CS(=O)CC(=O)O + O	-53.7
cyclopropyl	O=C(O)CSCC1CC1	O=C(O)CS(=O)CC1CC1 + O	-53.7
H	CSCC(=O)O	CS(=O)CC(=O)O + O	-53.6
ethyl	CCCSCC(=O)O	CCCS(=O)CC(=O)O + O	-53.5
tert-butyl	CC(C)(C)CSCC(=O)O	CC(C)(C)CS(=O)CC(=O)O + O	-53.3
amino	NCSCC(=O)O	NCS(=O)CC(=O)O + O	-53.0
ethynyl	C#CCSCC(=O)O	C#CCS(=O)CC(=O)O + O	-52.8
vinyl	C=CCSCC(=O)O	C=CCS(=O)CC(=O)O + O	-52.6
benzyl	O=C(O)CSCCc1ccccc1	O=C(O)CS(=O)CCc1ccccc1 + O	-52.5
aminomethyl	NCCSCC(=O)O	NCCS(=O)CC(=O)O + O	-52.4
acetamido	CC(=O)NCSCC(=O)O	CC(=O)NCS(=O)CC(=O)O + O	-52.1
mercapto	O=C(O)CSCS	O=C(O)CS(=O)CS + O	-52.0
acetyl	CC(=O)CSCC(=O)O	CC(=O)CS(=O)CC(=O)O + O	-51.8
methoxycarbonyl	COC(=O)CSCC(=O)O	COC(=O)CS(=O)CC(=O)O + O	-51.7
carboxy	O=C(O)CSCC(=O)O	O=C(O)CS(=O)CC(=O)O + O	-51.3
hydroxy	O=C(O)CSCO	O=C(O)CS(=O)CO + O	-51.0
hydroxymethyl	O=C(O)CSCCO	O=C(O)CS(=O)CCO + O	-50.6
carbamoyl	NC(=O)CSCC(=O)O	NC(=O)CS(=O)CC(=O)O + O	-50.5
acetoxy	CC(=O)OCSCC(=O)O	CC(=O)OCS(=O)CC(=O)O + O	-50.2
methoxy	COCSCC(=O)O	COCS(=O)CC(=O)O + O	-49.8
cyano	N#CCSCC(=O)O	N#CCS(=O)CC(=O)O + O	-49.3
dimethylamino	CN(C)CSCC(=O)O	CN(C)CS(=O)CC(=O)O + O	-49.3
formyl	O=CCSCC(=O)O	O=CCS(=O)CC(=O)O + O	-48.9
bromo	O=C(O)CSCBr	O=C(O)CS(=O)CBr + O	-48.5
chloro	O=C(O)CSCCl	O=C(O)CS(=O)CCl + O	-48.5
trifluoromethyl	O=C(O)CSCC(F)(F)F	O=C(O)CS(=O)CC(F)(F)F + O	-48.2
methylsulfonyl	CS(=O)(=O)CSCC(=O)O	CS(=O)(=O)CS(=O)CC(=O)O + O	-46.7
fluoro	O=C(O)CSCF	O=C(O)CS(=O)CF + O	-46.6
nitro	O=C(O)CSC[N+](=O)[O-]	O=C(O)CS(=O)C[N+](=O)[O-] + O	-46.3